Bonds broken and formed (computed, isolated molecules, 298.15 K, bond dissociation enthalpies in kcal/mol, ±0.6 kcal/mol)

CSc1cc(C(N)=O)c(C)o1 + ClCl → NC(=O)Cl + CSc1cc(Cl)c(C)o1; broken C-C in CSc1cc(C(N)=O)c(C)o1 108.7, Cl-Cl in ClCl 57.8; formed C-Cl in NC(=O)Cl 84.4, C-Cl in CSc1cc(Cl)c(C)o1 101.3; ΔH 166.5 - 185.7 = -19.2 kcal/mol

CSc1cc(Cc2ccccc2)oc1CN + C → CSc1cc(C)oc1CN + Cc1ccccc1; broken C-C in CSc1cc(Cc2ccccc2)oc1CN 99.8, C-H in C 104.7; formed C-C in CSc1cc(C)oc1CN 112.4, C-H in Cc1ccccc1 89.5; ΔH 204.5 - 201.9 = 2.6 kcal/mol

CSc1cc(Cl)c(N(C)C)o1 + N → NCl + CSc1ccc(N(C)C)o1; broken Cl-C in CSc1cc(Cl)c(N(C)C)o1 98.8, N-H in N 107.2; formed Cl-N in NCl 61.3, C-H in CSc1ccc(N(C)C)o1 120.0; ΔH 206.0 - 181.3 = 24.7 kcal/mol